Dissociation curves of NC(=O)NCO and Oc1ccccc1 (phenol), O···H (calculated, isolated molecules, molecules kept rigid in the shapes that they have in contact, zero with the same shapes far apart, ±0.1 kcal/mol)

| distance (Å) | interaction energy (kcal/mol) |
| --- | --- |
| 1.40 | -4.3 |
| 1.60 | -10.1 |
| 1.80 | -11.4 |
| 2.00 | -10.7 |
| 2.20 | -9.3 |
| 2.50 | -7.2 |
| 2.80 | -5.3 |
| 3.30 | -3.2 |
| 3.80 | -2.0 |
| 4.80 | -0.8 |
| 5.80 | -0.4 |
| 7.80 | -0.1 |